Computed geometry (gas phase, Å, at the energy minimum)

N#Cc1ccc(CP(=O)(O)O)cc1, C8H8NO3P

Rotational constants (GHz): 2.135, 0.328, 0.316

21
N#Cc1ccc(CP(=O)(O)O)cc1 C8H8NO3P
H 0.19 -2.21 0.66
C -0.65 -0.76 -1.47
O -2.17 1.56 -1.40
H -0.85 -1.83 -1.44
C 0.63 -1.23 0.64
C 0.89 0.92 -0.41
C 2.09 0.42 1.62
C 1.52 -0.85 1.64
P -2.22 0.10 -1.29
C 3.01 0.81 2.65
H 0.62 1.62 -1.19
H 2.21 2.30 0.58
C 1.77 1.31 0.59
C 0.32 -0.35 -0.39
H 1.77 -1.54 2.44
N 3.75 1.13 3.48
O -2.81 -0.42 0.09
H -3.84 -0.13 -2.67
H -2.86 0.30 0.73
H -0.27 -0.51 -2.46
O -3.09 -0.65 -2.38

c1csc(CCCc2nnccc2/N=N/c2cnon2)c1, C13H12N6OS

Rotational constants (GHz): 0.352, 0.234, 0.151

33
c1csc(CCCc2nnccc2/N=N/c2cnon2)c1 C13H12N6OS
C -0.15 1.94 0.84
H -5.68 -0.19 0.33
C 2.63 1.20 -1.15
C -4.65 0.11 0.17
H 4.45 -1.31 0.15
N -1.32 -2.28 0.44
C -2.35 -0.34 -0.03
H -3.79 -1.87 0.38
H 1.26 3.30 -0.05
H -0.74 2.67 1.40
C 1.27 2.47 0.65
N -3.24 1.86 -0.29
N 1.93 -3.70 0.02
N -4.47 1.40 -0.07
N -1.17 -1.13 -0.06
H 1.51 -1.76 -0.57
C -2.19 1.03 -0.28
C 3.53 0.10 -1.27
C -3.62 -0.82 0.20
H 3.97 -0.23 -2.20
H -0.12 1.03 1.44
C -0.14 -3.02 0.36
H 2.29 1.80 -1.98
O 1.15 -4.68 0.61
H -0.99 2.58 -1.03
S 2.96 0.30 1.21
C 1.15 -2.68 -0.14
N -0.12 -4.24 0.82
H -0.22 0.99 -1.09
C 3.81 -0.48 -0.06
H 1.64 2.86 1.60
C -0.84 1.65 -0.49
C 2.23 1.43 0.14

CC(=O)O[C@@H](N)C(=O)OCC=O, C6H9NO5

Rotational constants (GHz): 1.399, 0.637, 0.491

21
CC(=O)O[C@@H](N)C(=O)OCC=O C6H9NO5
O 0.91 -1.47 -0.58
O -0.73 0.74 -1.15
O -0.27 -1.17 1.30
H -1.82 1.05 1.48
H 0.38 -3.93 -0.11
C 0.05 -1.87 0.37
N 2.23 0.24 -1.52
C -1.94 2.10 1.14
O -2.97 2.71 1.26
H -0.36 3.55 1.19
C -0.45 -3.26 0.12
H -1.11 -3.23 -0.75
O 0.38 1.81 0.48
C 0.21 0.83 -0.41
H 3.06 -0.33 -1.56
C -0.70 2.74 0.54
H 1.72 0.14 -2.40
C 1.40 -0.12 -0.43
H 1.94 -0.04 0.51
H -0.94 3.13 -0.45
H -1.00 -3.61 0.98